Acidities, computed (gas phase, 298.15 K, from a machine-learned potential, ±0.5 kcal/mol)

**CC(CN)c1nncs1**

ion formed: atom | deprotonation enthalpy (kcal/mol)
CC(C[NH-])c1nncs1: N | 376.6

**CC(CO)c1cnno1**

CC(C[O-])c1cnno1: O | 359.7

**CC(CO)n1cccn1**

CC(C[O-])n1cccn1: O | 364.9